## Computed electron affinities of radicals (gas phase, 298.15 K, machine-learned potential, ±2 kJ/mol)

radical: anion; electron affinity (kJ/mol)
- CC[C](N)C(=O)NCN: CC[C-](N)C(=O)NCN; 101
- CC(C)(C)C1c2cc(C[NH])cnc2CC1(S)OC(F)(F)F: CC(C)(C)C1c2cc(C[NH-])cnc2CC1(S)OC(F)(F)F; 135
- CCC(N)C(=O)NC[NH]: CCC(N)C(=O)NC[NH-]; 144
- [O]OCCOC(F)(F)F: [O-]OCCOC(F)(F)F; 170
- [CH2]S(=O)(=O)CC(=O)NCCN: [CH2-]S(=O)(=O)CC(=O)NCCN; 252
- [NH]c1ccnc(C2CC2)n1: [NH-]c1ccnc(C2CC2)n1; 254
- CCC(N)C(=O)[N]CN: CCC(N)C(=O)[N-]CN; 285
- CC(C)(C)C1c2cc(CN)cnc2CC1([S])OC(F)(F)F: CC(C)(C)C1c2cc(CN)cnc2CC1([S-])OC(F)(F)F; 290
- CS(=O)(=O)[CH]C(=O)NCCN: CS(=O)(=O)[CH-]C(=O)NCCN; 306
- CS(=O)(=O)CC(=O)[N]CCN: CS(=O)(=O)CC(=O)[N-]CCN; 337
- O=C([N]C[N+](=O)[O-])OC[N+](=O)[O-]: O=C([N-]C[N+](=O)[O-])OC[N+](=O)[O-]; 400